# Computed conformers (isolated molecules, atoms numbered as in the SMILES, hydrogens last, machine-learned potential, ±0.4 kJ/mol)

## C[S@](=O)/C(CC(F)F)=N\O

| conformer | shape | ΔE (kJ/mol) |
| --- | --- | --- |
| 1 | C1-S2-C4-C5 109°; S2-C4-C5-C6 -66°; C4-C5-C6-F7 -55°; C4-N9-O10-H17 -177° | 0.0 |
| 2 | C1-S2-C4-C5 105°; S2-C4-C5-C6 72°; C4-C5-C6-F7 60°; C4-N9-O10-H17 -175° | 2.1 |
| 3 | C1-S2-C4-C5 102°; S2-C4-C5-C6 -124°; C4-C5-C6-F7 62°; C4-N9-O10-H17 -176° | 4.4 |
| 4 | C1-S2-C4-C5 108°; S2-C4-C5-C6 -100°; C4-C5-C6-F7 57°; C4-N9-O10-H17 -176° | 7.1 |
| 5 | C1-S2-C4-C5 105°; S2-C4-C5-C6 169°; C4-C5-C6-F7 -71°; C4-N9-O10-H17 -174° | 8.5 |

17
C[S@](=O)/C(CC(F)F)=N\O conformer 1, 0.0 kJ/mol
C 1.48 0.04 -1.50
S 0.96 1.32 -0.34
O 1.74 1.12 0.90
C -0.67 0.60 -0.00
C -0.89 -0.02 1.34
C -0.05 -1.25 1.57
F -0.27 -2.15 0.57
F -0.45 -1.84 2.73
N -1.65 0.69 -0.81
O -1.28 1.32 -2.00
H 2.50 0.28 -1.78
H 1.43 -0.93 -1.02
H 0.82 0.08 -2.37
H -1.94 -0.29 1.42
H -0.64 0.70 2.13
H 1.01 -1.06 1.63
H -2.11 1.37 -2.48

17
C[S@](=O)/C(CC(F)F)=N\O conformer 2, 2.1 kJ/mol
C 0.44 -1.10 -2.14
S 0.59 0.50 -1.32
O 1.94 0.55 -0.72
C -0.52 0.07 0.05
C 0.12 -0.20 1.38
C 0.67 1.04 2.04
F -0.34 1.93 2.26
F 1.16 0.69 3.26
N -1.79 0.06 -0.05
O -2.19 0.32 -1.36
H 0.78 -1.87 -1.45
H -0.59 -1.25 -2.43
H 1.09 -1.06 -3.00
H 0.95 -0.90 1.25
H -0.63 -0.64 2.04
H 1.45 1.53 1.48
H -3.15 0.35 -1.29

17
C[S@](=O)/C(CC(F)F)=N\O conformer 3, 4.4 kJ/mol
C 0.93 1.34 -1.49
S 1.19 -0.44 -1.40
O 0.22 -1.07 -2.32
C 0.45 -0.61 0.26
C -0.94 -1.15 0.34
C -1.85 -0.19 1.07
F -1.91 0.99 0.39
F -3.11 -0.69 1.10
N 1.09 -0.34 1.33
O 2.35 0.20 1.06
H 1.51 1.82 -0.71
H -0.14 1.55 -1.39
H 1.28 1.65 -2.47
H -0.95 -2.10 0.86
H -1.32 -1.30 -0.67
H -1.54 0.03 2.09
H 2.74 0.28 1.94

17
C[S@](=O)/C(CC(F)F)=N\O conformer 4, 7.1 kJ/mol
C 0.85 -1.99 -0.23
S 0.97 -0.90 1.20
O -0.14 -1.23 2.11
C 0.46 0.62 0.33
C -0.90 1.16 0.63
C -1.92 0.81 -0.43
F -2.00 -0.54 -0.60
F -1.57 1.34 -1.63
N 1.26 1.29 -0.40
O 2.48 0.63 -0.57
H 1.14 -2.98 0.13
H 1.54 -1.64 -0.99
H -0.17 -1.99 -0.58
H -0.85 2.24 0.70
H -1.24 0.74 1.58
H -2.92 1.17 -0.17
H 2.99 1.27 -1.07

## FC(F)COC(=S)Cc1cccs1

| conformer | shape | ΔE (kJ/mol) |
| --- | --- | --- |
| 1 | F1-C2-C4-O5 -67°; C2-C4-O5-C6 -177°; C4-O5-C6-S7 -2°; O5-C6-C8-C9 -74°; C6-C8-C9-C10 -92° | 0.0 |
| 2 | F1-C2-C4-O5 175°; C2-C4-O5-C6 -176°; C4-O5-C6-S7 -1°; O5-C6-C8-C9 -68°; C6-C8-C9-C10 101° | 0.5 |
| 3 | F1-C2-C4-O5 -64°; C2-C4-O5-C6 -85°; C4-O5-C6-S7 -3°; O5-C6-C8-C9 -80°; C6-C8-C9-C10 83° | 1.2 |
| 4 | F1-C2-C4-O5 67°; C2-C4-O5-C6 -178°; C4-O5-C6-S7 -3°; O5-C6-C8-C9 -78°; C6-C8-C9-C10 82° | 1.8 |
| 5 | F1-C2-C4-O5 -178°; C2-C4-O5-C6 -86°; C4-O5-C6-S7 3°; O5-C6-C8-C9 74°; C6-C8-C9-C10 -91° | 2.0 |

## C[S@](=O)CC[C@H](Br)C(F)(F)F

| conformer | shape | ΔE (kJ/mol) |
| --- | --- | --- |
| 1 | C1-S2-C4-C5 172°; S2-C4-C5-C6 -77°; C4-C5-C6-Br7 -67°; C5-C6-C8-F9 179° | 0.0 |
| 2 | C1-S2-C4-C5 175°; S2-C4-C5-C6 -175°; C4-C5-C6-Br7 -64°; C5-C6-C8-F9 -61° | 3.7 |
| 3 | C1-S2-C4-C5 105°; S2-C4-C5-C6 -68°; C4-C5-C6-Br7 -61°; C5-C6-C8-F9 59° | 6.2 |
| 4 | C1-S2-C4-C5 172°; S2-C4-C5-C6 -172°; C4-C5-C6-Br7 63°; C5-C6-C8-F9 -171° | 6.5 |
| 5 | C1-S2-C4-C5 168°; S2-C4-C5-C6 60°; C4-C5-C6-Br7 -175°; C5-C6-C8-F9 51° | 8.2 |

19
C[S@](=O)CC[C@H](Br)C(F)(F)F conformer 1, 0.0 kJ/mol
C -1.03 1.46 2.70
S -0.10 0.14 1.92
O 1.23 0.70 1.58
C -1.06 0.10 0.39
C -0.42 -0.82 -0.63
C 0.81 -0.22 -1.31
Br 0.29 1.28 -2.44
C 1.53 -1.24 -2.15
F 2.59 -0.73 -2.77
F 0.74 -1.80 -3.08
F 1.97 -2.23 -1.36
H -0.98 2.35 2.06
H -0.56 1.66 3.66
H -2.06 1.14 2.85
H -1.14 1.12 0.01
H -2.06 -0.26 0.66
H -1.15 -1.09 -1.39
H -0.11 -1.75 -0.14
H 1.51 0.18 -0.58

19
C[S@](=O)CC[C@H](Br)C(F)(F)F conformer 2, 3.7 kJ/mol
C 0.44 2.27 -2.51
S 0.59 2.07 -0.73
O 2.03 1.90 -0.43
C -0.14 0.42 -0.66
C -0.04 -0.10 0.76
C -0.52 -1.53 0.88
Br -2.40 -1.70 0.45
C -0.29 -2.09 2.28
F 1.02 -2.06 2.55
F -0.90 -1.37 3.22
F -0.69 -3.35 2.39
H 0.99 1.46 -3.00
H 0.89 3.22 -2.76
H -0.61 2.26 -2.79
H -1.17 0.50 -1.00
H 0.43 -0.20 -1.35
H 1.00 -0.06 1.08
H -0.62 0.54 1.44
H 0.01 -2.19 0.19

19
C[S@](=O)CC[C@H](Br)C(F)(F)F conformer 3, 6.2 kJ/mol
C -0.20 0.19 2.65
S 1.28 0.61 1.72
O 0.96 1.83 0.92
C 1.25 -0.80 0.55
C 0.78 -0.39 -0.84
C -0.68 0.02 -0.93
Br -1.87 -1.42 -0.41
C -1.04 0.45 -2.34
F -0.84 -0.51 -3.23
F -0.28 1.49 -2.69
F -2.31 0.84 -2.43
H -0.00 -0.72 3.21
H -1.05 0.06 1.99
H -0.37 1.02 3.33
H 0.64 -1.60 0.97
H 2.28 -1.15 0.48
H 1.37 0.46 -1.17
H 0.96 -1.22 -1.52
H -0.89 0.86 -0.27

19
C[S@](=O)CC[C@H](Br)C(F)(F)F conformer 4, 6.5 kJ/mol
C 1.73 -2.42 -1.17
S 0.31 -1.45 -1.69
O 0.77 -0.56 -2.79
C 0.23 -0.41 -0.21
C -0.80 0.68 -0.45
C -0.86 1.77 0.61
Br 0.79 2.77 0.72
C -1.24 1.27 1.99
F -1.48 2.28 2.83
F -0.30 0.50 2.55
F -2.36 0.54 1.91
H 1.47 -2.99 -0.28
H 1.97 -3.09 -1.99
H 2.56 -1.74 -0.98
H 1.23 0.01 -0.06
H -0.02 -1.06 0.63
H -1.79 0.24 -0.54
H -0.57 1.16 -1.40
H -1.62 2.50 0.33

## C[S@](=O)CC[C@@H](Br)C(F)(F)F

| conformer | shape | ΔE (kJ/mol) |
| --- | --- | --- |
| 1 | C1-S2-C4-C5 168°; S2-C4-C5-C6 62°; C4-C5-C6-Br7 61°; C5-C6-C8-F9 179° | 0.0 |
| 2 | C1-S2-C4-C5 74°; S2-C4-C5-C6 76°; C4-C5-C6-Br7 65°; C5-C6-C8-F9 -58° | 1.2 |
| 3 | C1-S2-C4-C5 66°; S2-C4-C5-C6 161°; C4-C5-C6-Br7 63°; C5-C6-C8-F9 179° | 3.1 |
| 4 | C1-S2-C4-C5 173°; S2-C4-C5-C6 179°; C4-C5-C6-Br7 65°; C5-C6-C8-F9 61° | 4.4 |
| 5 | C1-S2-C4-C5 172°; S2-C4-C5-C6 -75°; C4-C5-C6-Br7 165°; C5-C6-C8-F9 -55° | 5.1 |

19
C[S@](=O)CC[C@@H](Br)C(F)(F)F conformer 1, 0.0 kJ/mol
C 2.50 2.08 -0.11
S 0.78 1.60 0.08
O 0.40 1.86 1.49
C 1.06 -0.18 -0.05
C -0.19 -0.93 0.38
C -1.40 -0.65 -0.49
Br -1.10 -1.16 -2.33
C -2.63 -1.37 0.03
F -3.71 -1.12 -0.71
F -2.90 -0.95 1.27
F -2.46 -2.69 0.08
H 2.86 1.76 -1.09
H 3.08 1.63 0.69
H 2.54 3.16 -0.04
H 1.89 -0.42 0.63
H 1.35 -0.40 -1.08
H -0.43 -0.64 1.40
H 0.02 -2.00 0.37
H -1.64 0.41 -0.51

19
C[S@](=O)CC[C@@H](Br)C(F)(F)F conformer 2, 1.2 kJ/mol
C -2.34 -1.39 0.76
S -2.20 0.23 -0.01
O -1.73 -0.00 -1.40
C -0.77 0.83 0.95
C 0.56 0.20 0.54
C 1.12 0.75 -0.76
Br 1.57 2.63 -0.60
C 2.36 -0.02 -1.19
F 3.31 0.01 -0.26
F 2.87 0.44 -2.32
F 2.04 -1.30 -1.38
H -2.61 -1.27 1.80
H -1.40 -1.93 0.65
H -3.13 -1.90 0.22
H -1.00 0.64 2.00
H -0.75 1.91 0.80
H 0.45 -0.88 0.43
H 1.28 0.37 1.34
H 0.38 0.67 -1.56

19
C[S@](=O)CC[C@@H](Br)C(F)(F)F conformer 3, 3.1 kJ/mol
C 0.94 2.55 -1.00
S 1.49 1.96 0.61
O 2.64 1.06 0.36
C 0.07 0.89 0.98
C -0.02 -0.29 0.04
C -0.90 -1.40 0.60
Br -2.73 -0.79 0.84
C -0.90 -2.63 -0.29
F -1.66 -3.60 0.20
F -1.33 -2.36 -1.53
F 0.35 -3.10 -0.39
H -0.00 3.08 -0.89
H 0.86 1.72 -1.69
H 1.71 3.24 -1.35
H -0.82 1.51 0.97
H 0.25 0.56 2.00
H 0.99 -0.70 -0.11
H -0.41 0.00 -0.94
H -0.56 -1.72 1.58

19
C[S@](=O)CC[C@@H](Br)C(F)(F)F conformer 4, 4.4 kJ/mol
C -3.24 1.05 0.22
S -1.55 1.62 0.41
O -1.23 2.42 -0.79
C -0.78 -0.00 0.15
C 0.73 0.18 0.08
C 1.46 -1.13 -0.10
Br 1.04 -1.96 -1.81
C 2.97 -0.95 -0.01
F 3.27 -0.48 1.21
F 3.62 -2.10 -0.15
F 3.43 -0.09 -0.90
H -3.88 1.92 0.31
H -3.48 0.33 1.01
H -3.35 0.60 -0.77
H -1.07 -0.64 0.99
H -1.18 -0.40 -0.78
H 0.97 0.86 -0.74
H 1.08 0.64 1.01
H 1.18 -1.86 0.66

## OCC[C@H]1C[C@H](/C=N/c2cc3cnccc3cn2)CCS1

| conformer | shape | ΔE (kJ/mol) |
| --- | --- | --- |
| 1 | H22-O1-C2-C3 172°; O1-C2-C3-C4 -63°; C2-C3-C4-C5 166°; C5-C6-C7-N8 -3°; C7-N8-C9-C10 177°; C3 on C4 axial; C7 on C6 equatorial | 0.0 |
| 2 | H22-O1-C2-C3 179°; O1-C2-C3-C4 54°; C2-C3-C4-C5 53°; C5-C6-C7-N8 126°; C7-N8-C9-C10 -157°; C3 on C4 axial; C7 on C6 equatorial | 2.6 |
| 3 | H22-O1-C2-C3 -177°; O1-C2-C3-C4 -81°; C2-C3-C4-C5 56°; C5-C6-C7-N8 -123°; C7-N8-C9-C10 -169°; C3 on C4 axial; C7 on C6 equatorial | 3.1 |
| 4 | H22-O1-C2-C3 -176°; O1-C2-C3-C4 179°; C2-C3-C4-C5 166°; C5-C6-C7-N8 112°; C7-N8-C9-C10 163°; C3 on C4 axial; C7 on C6 equatorial | 4.5 |
| 5 | H22-O1-C2-C3 -65°; O1-C2-C3-C4 -73°; C2-C3-C4-C5 61°; C5-C6-C7-N8 123°; C7-N8-C9-C10 173°; C3 on C4 axial; C7 on C6 equatorial | 7.3 |

## OCC[C@H]1C[C@@H](/C=N/c2cc3cnccc3cn2)CCS1

| conformer | shape | ΔE (kJ/mol) |
| --- | --- | --- |
| 1 | H22-O1-C2-C3 77°; O1-C2-C3-C4 -50°; C2-C3-C4-C5 -173°; C5-C6-C7-N8 5°; C7-N8-C9-C10 -168°; C3 on C4 equatorial; C7 on C6 equatorial | 0.0 |
| 2 | H22-O1-C2-C3 79°; O1-C2-C3-C4 -51°; C2-C3-C4-C5 -174°; C5-C6-C7-N8 -124°; C7-N8-C9-C10 164°; C3 on C4 equatorial; C7 on C6 equatorial | 0.8 |
| 3 | H22-O1-C2-C3 -63°; O1-C2-C3-C4 77°; C2-C3-C4-C5 169°; C5-C6-C7-N8 -114°; C7-N8-C9-C10 -167°; C3 on C4 equatorial; C7 on C6 equatorial | 2.7 |
| 4 | H22-O1-C2-C3 179°; O1-C2-C3-C4 56°; C2-C3-C4-C5 61°; C5-C6-C7-N8 3°; C7-N8-C9-C10 -176°; C3 on C4 equatorial; C7 on C6 equatorial | 4.5 |
| 5 | H22-O1-C2-C3 -68°; O1-C2-C3-C4 -61°; C2-C3-C4-C5 168°; C5-C6-C7-N8 -113°; C7-N8-C9-C10 -166°; C3 on C4 equatorial; C7 on C6 equatorial | 5.5 |